# Electron affinities of radicals (computed, gas phase, 298.15 K, ±1.9 kJ/mol)

radical            anion               electron affinity (kJ/mol)
[S]CN1CCOC1        [S-]CN1CCOC1        222
O=C1[CH]C=CC=C1    O=c1cccc[cH-]1      218
CC[N]S(=O)(=O)CN   CC[N-]S(=O)(=O)CN   295
CCNS(=O)(=O)[CH]N  CCNS(=O)(=O)[CH-]N  143
O=C[C]1CNCOC1      O=C[C-]1CNCOC1      199
O=CC1C[N]COC1      O=CC1C[N-]COC1      164
[NH]c1ncc(Br)cn1   [NH-]c1ncc(Br)cn1   262
C=CCOC(=O)[CH]CF   C=CCOC(=O)[CH-]CF   215